Calculated bonds broken and formed (gas phase, 298.15 K, bond dissociation enthalpies in kJ/mol, machine-learned potential, ±2 kJ/mol)

CC(=O)c1ccc(C=O)nc1 + ammonia (N) -> CC(=O)c1ccc(C(N)=O)nc1 + hydrogen ([H][H]): ΔH -35 kJ/mol
  broken: C-H in CC(=O)c1ccc(C=O)nc1 392, N-H in ammonia (N) 449
  formed: C-N in CC(=O)c1ccc(C(N)=O)nc1 441, H-H in hydrogen ([H][H]) 435